Bond dissociation enthalpies (calculated, gas phase, 298.15 K, some bonds left out, ±2 kJ/mol)

CS(=O)CC(O)(O)c1ccco1

bond,radicals formed,bond dissociation enthalpy (kJ/mol)
C-H,CS(=O)CC(O)(O)c1[c]cco1 + [H],506.7
C-H,CS(=O)CC(O)(O)c1c[c]co1 + [H],501.7
C-H,CS(=O)CC(O)(O)c1cc[c]o1 + [H],501.5
O-H,CS(=O)CC([O])(O)c1ccco1 + [H],454.5
C-C,CS(=O)C[C](O)O + [c]1ccco1,441.2
C-H,CS(=O)[CH]C(O)(O)c1ccco1 + [H],426.7
C-H,[CH2]S(=O)CC(O)(O)c1ccco1 + [H],426.2
C-O,CS(=O)C[C](O)c1ccco1 + [OH],353.7
C-C,[CH2]S(C)=O + O[C](O)c1ccco1,337.7
C-S,C[S]=O + [CH2]C(O)(O)c1ccco1,247.0
C-S,[CH3] + O=[S]CC(O)(O)c1ccco1,234.3

CSC(C)(O)O

bond,radicals formed,bond dissociation enthalpy (kJ/mol)
C-H,[CH2]C(O)(O)SC + [H],425.2
C-O,CS[C](C)O + [OH],397.2
C-H,[CH2]SC(C)(O)O + [H],393.8
C-C,CS[C](O)O + [CH3],362.0
C-S,[CH3] + CC(O)(O)[S],313.4
C-S,C[S] + C[C](O)O,291.6

CSC(O)(O)CC1CC1

bond,radicals formed,bond dissociation enthalpy (kJ/mol)
C-H,CSC(O)(O)CC1[CH]C1 + [H],455.7
C-H,CSC(O)(O)C[C]1CC1 + [H],448.6
C-C,[CH2]C(O)(O)SC + [CH]1CC1,415.8
C-H,CSC(O)(O)[CH]C1CC1 + [H],403.6
C-O,CS[C](O)CC1CC1 + [OH],403.1
C-H,[CH2]SC(O)(O)CC1CC1 + [H],393.2
C-C,CS[C](O)O + [CH2]C1CC1,352.5
C-S,[CH3] + OC(O)([S])CC1CC1,316.0
C-S,C[S] + O[C](O)CC1CC1,299.7

CSCC(O)(O)C(N)=O

bond,radicals formed,bond dissociation enthalpy (kJ/mol)
N-H,CSCC(O)(O)C([NH])=O + [H],482.5
O-H,CSCC([O])(O)C(N)=O + [H],442.0
C-N,CSCC(O)(O)[C]=O + [NH2],429.3
C-H,CS[CH]C(O)(O)C(N)=O + [H],404.3
C-H,[CH2]SCC(O)(O)C(N)=O + [H],400.1
C-O,CSC[C](O)C(N)=O + [OH],368.9
C-C,CSC[C](O)O + N[C]=O,356.6
C-S,C[S] + [CH2]C(O)(O)C(N)=O,319.6
C-S,[CH3] + NC(=O)C(O)(O)C[S],313.3
C-C,[CH2]SC + NC(=O)[C](O)O,304.2

CSCC(O)(O)NC(C)=O

bond,radicals formed,bond dissociation enthalpy (kJ/mol)
O-H,CSCC([O])(O)NC(C)=O + [H],462.7
C-N,CSC[C](O)O + CC([NH])=O,415.9
C-N,CSCC([NH])(O)O + C[C]=O,415.8
C-H,[CH2]C(=O)NC(O)(O)CSC + [H],411.7
C-O,CSC[C](O)NC(C)=O + [OH],405.6
C-H,CS[CH]C(O)(O)NC(C)=O + [H],403.9
C-H,[CH2]SCC(O)(O)NC(C)=O + [H],397.2
C-C,CSCC(O)(O)N[C]=O + [CH3],382.2
C-C,[CH2]SC + CC(=O)N[C](O)O,338.0
C-S,C[S] + [CH2]C(O)(O)NC(C)=O,322.1
C-S,[CH3] + CC(=O)NC(O)(O)C[S],313.0

CSCC(O)(O)OC(C)=O

bond,radicals formed,bond dissociation enthalpy (kJ/mol)
O-H,CSCC([O])(O)OC(C)=O + [H],465.7
C-O,CSC[C](O)OC(C)=O + [OH],433.3
C-O,CSCC([O])(O)O + C[C]=O,426.3
C-H,[CH2]C(=O)OC(O)(O)CSC + [H],413.4
C-H,CS[CH]C(O)(O)OC(C)=O + [H],404.9
C-H,[CH2]SCC(O)(O)OC(C)=O + [H],399.2
C-C,CSCC(O)(O)O[C]=O + [CH3],392.6
C-O,CSC[C](O)O + CC([O])=O,391.5
C-C,[CH2]SC + CC(=O)O[C](O)O,352.3
C-S,C[S] + [CH2]C(O)(O)OC(C)=O,316.6
C-S,[CH3] + CC(=O)OC(O)(O)C[S],311.4

CSCC(O)(O)SC

bond,radicals formed,bond dissociation enthalpy (kJ/mol)
C-O,CSC[C](O)SC + [OH],408.3
C-H,[CH2]SCC(O)(O)SC + [H],398.8
C-H,CS[CH]C(O)(O)SC + [H],397.1
C-H,[CH2]SC(O)(O)CSC + [H],394.7
C-C,[CH2]SC + CS[C](O)O,339.3
C-S,CSCC(O)(O)[S] + [CH3],317.2
C-S,C[S] + [CH2]C(O)(O)SC,316.0
C-S,[CH3] + CSC(O)(O)C[S],312.3
C-S,CSC[C](O)O + C[S],293.6

CSCC(O)O

bond,radicals formed,bond dissociation enthalpy (kJ/mol)
O-H,CSCC([O])O + [H],445.9
C-O,CSC[CH]O + [OH],412.8
C-H,CS[CH]C(O)O + [H],401.2
C-H,CSC[C](O)O + [H],398.6
C-H,[CH2]SCC(O)O + [H],397.7
C-C,[CH2]SC + O[CH]O,357.4
C-S,C[S] + [CH2]C(O)O,318.0
C-S,[CH3] + OC(O)C[S],310.5